**Electron affinities of radicals (computed, gas phase, 298.15 K, from a machine-learned potential, ±1.8 kJ/mol)**

| radical | anion | electron affinity (kJ/mol) |
| --- | --- | --- |
| [CH2]C(=O)OOCO | [CH2-]C(=O)OOCO | 243 |
| CC(=O)OOC[O] | CC(=O)OOC[O-] | 295 |